Bonds broken and formed (calculated, isolated molecules, 298.15 K, bond dissociation enthalpies in kJ/mol, ±2 kJ/mol)

C#CCC(C)=CCN + CCl → C#CCC(C)=CC + NCCl; broken C-C in C#CCC(C)=CCN 389.7, C-Cl in CCl 349.7; formed C-C in C#CCC(C)=CC 423.9, C-Cl in NCCl 342.8; ΔH 739.4 - 766.7 = -27.3 kJ/mol

C#CCC(C)=Cc1ccc(OC)cc1 + ClCl → C#CCC(C)=Cc1ccc(OCCl)cc1 + Cl; broken C-H in C#CCC(C)=Cc1ccc(OC)cc1 407.9, Cl-Cl in ClCl 242.0; formed C-Cl in C#CCC(C)=Cc1ccc(OCCl)cc1 342.2, H-Cl in Cl 431.1; ΔH 649.9 - 773.3 = -123.4 kJ/mol

C=C(C)Br + F → CF + C=CBr; broken C-C in C=C(C)Br 422.7, F-H in F 570.3; formed C-F in CF 461.5, C-H in C=CBr 453.3; ΔH 993.0 - 914.8 = 78.2 kJ/mol